Electron affinities of radicals (calculated, isolated molecules, 298.15 K, ±3 kJ/mol)

radical                             anion                                electron affinity (kJ/mol)
[CH2]C(=O)c1cccc2cc(C(=O)O)[nH]c12  [CH2-]C(=O)c1cccc2cc(C(=O)O)[nH]c12  238
CC(=O)c1cccc2cc(C([O])=O)[nH]c12    CC(=O)c1cccc2cc(C(=O)[O-])[nH]c12    379
CC(=O)c1cccc2c1[N]C(C(=O)O)=C2      CC(=O)c1cccc2cc(C(=O)O)[n-]c12       324
[CH2]C(=O)c1cnccc1CC                [CH2-]C(=O)c1cnccc1CC                223
[CH2]C(=O)c1ccc2ccc(C(C)C)cc2n1     [CH2-]C(=O)c1ccc2ccc(C(C)C)cc2n1     201